Tautomeric equilibria, computed (isolated molecules, 298.15 K, ±3 kJ/mol)

{"tautomer_a": "COC(=O)C1CCN(C(C)(C)C)CC1", "tautomer_b": "COC(O)=C1CCN(C(C)(C)C)CC1", "delta_h_a_to_b_kj_per_mol": 117, "delta_g_a_to_b_kj_per_mol": 115, "b_at_equilibrium": "<1"}
{"tautomer_a": "CC(=O)OCOc1cccc(C#N)c1", "tautomer_b": "C=C(O)OCOc1cccc(C#N)c1", "delta_h_a_to_b_kj_per_mol": 107, "delta_g_a_to_b_kj_per_mol": 109, "b_at_equilibrium": "<1"}